## Calculated deprotonation enthalpies (gas phase, 298.15 K, from a machine-learned potential, ±2 kJ/mol)

### Nc1ccncc1C(=O)O

| ion formed | atom | deprotonation enthalpy (kJ/mol) |
| --- | --- | --- |
| Nc1ccncc1C(=O)[O-] | O | 1397.4 |
| [NH-]c1ccncc1C(=O)O | N | 1410.2 |

### CSc1cccc(C(=O)CC(C)(C)C)c1

| ion formed | atom | deprotonation enthalpy (kJ/mol) |
| --- | --- | --- |
| CSc1cccc(C(=O)[CH-]C(C)(C)C)c1 | C | 1485.6 |

### CC(F)C[N+](=O)[O-]

| ion formed | atom | deprotonation enthalpy (kJ/mol) |
| --- | --- | --- |
| CC(F)[CH-][N+](=O)[O-] | C | 1461.4 |

### CC(=O)c1ccc2ccc(C(C)(C)C)cc2n1

| ion formed | atom | deprotonation enthalpy (kJ/mol) |
| --- | --- | --- |
| [CH2-]C(=O)c1ccc2ccc(C(C)(C)C)cc2n1 | C | 1511.3 |

### OC1(C(F)(F)F)CCC1S

| ion formed | atom | deprotonation enthalpy (kJ/mol) |
| --- | --- | --- |
| OC1(C(F)(F)F)CCC1[S-] | S | 1398.3 |